Enthalpies of isomers of C12H14F2, calculated (isolated molecules, 298.15 K, ±0.2 kcal/mol):

{"isomer": "FC[C@H]1CC[C@@H](c2ccc(F)cc2)C1", "enthalpy_above_the_lowest_of_these_kcal_per_mol": 0.0}
{"isomer": "FC[C@H]1CC[C@H](c2ccc(F)cc2)C1", "enthalpy_above_the_lowest_of_these_kcal_per_mol": 0.1}